Reaction enthalpies from bond strengths (computed, gas phase, 298.15 K, bond dissociation enthalpies in kJ/mol, ±3 kJ/mol)

CC(C)c1cccc(C(=O)OCC2CC2)c1 + chlorine (ClCl) → hydrogen chloride (Cl) + CC(C)c1cccc(C(=O)OCC2CC2)c1Cl
Broken: H-C in CC(C)c1cccc(C(=O)OCC2CC2)c1 472.5, Cl-Cl in chlorine (ClCl) 242.0
Formed: H-Cl in hydrogen chloride (Cl) 431.1, C-Cl in CC(C)c1cccc(C(=O)OCC2CC2)c1Cl 381.9
ΔH = 714.5 - 813.0 = -98.5 kJ/mol

CC(C)c1cccc(C(=O)OCCl)c1 + hydrogen ([H][H]) → methane (C) + CCc1cccc(C(=O)OCCl)c1
Broken: C-C in CC(C)c1cccc(C(=O)OCCl)c1 321.9, H-H in hydrogen ([H][H]) 435.4
Formed: C-H in methane (C) 438.0, C-H in CCc1cccc(C(=O)OCCl)c1 366.8
ΔH = 757.3 - 804.8 = -47.5 kJ/mol